Conformers, calculated (isolated molecules, atoms numbered as in the SMILES, hydrogens last, machine-learned potential, ±0.004 eV)

**CC(=O)C[P@H]CC1CC1**

| conformer | shape | energy above the lowest (eV) |
| --- | --- | --- |
| 1 | C1-C2-C4-P5 90°; C2-C4-P5-C6 57°; C4-P5-C6-C7 80°; P5-C6-C7-C8 -90° | 0.000 |
| 2 | C1-C2-C4-P5 90°; C2-C4-P5-C6 50°; C4-P5-C6-C7 67°; P5-C6-C7-C8 143° | 0.033 |
| 3 | C1-C2-C4-P5 91°; C2-C4-P5-C6 60°; C4-P5-C6-C7 -165°; P5-C6-C7-C8 156° | 0.038 |
| 4 | C1-C2-C4-P5 91°; C2-C4-P5-C6 59°; C4-P5-C6-C7 -162°; P5-C6-C7-C8 -79° | 0.057 |
| 5 | C1-C2-C4-P5 -162°; C2-C4-P5-C6 51°; C4-P5-C6-C7 68°; P5-C6-C7-C8 -165° | 0.102 |

**C#CN(O)c1ncnc(F)c1F**

| conformer | shape | energy above the lowest (eV) |
| --- | --- | --- |
| 1 | C2-N3-O4-H14 162°; C2-N3-C5-N6 -161°; hydrogen bond O4-H···N6 1.90 Å | 0.000 |
| 2 | C2-N3-O4-H14 110°; C2-N3-C5-N6 -6° | 0.062 |

**OC[C@H](Br)CF**

| conformer | shape | energy above the lowest (eV) |
| --- | --- | --- |
| 1 | H7-O1-C2-C3 -64°; O1-C2-C3-Br4 61°; C2-C3-C5-F6 -65° | 0.000 |
| 2 | H7-O1-C2-C3 -57°; O1-C2-C3-Br4 -167°; C2-C3-C5-F6 -59° | 0.044 |
| 3 | H7-O1-C2-C3 63°; O1-C2-C3-Br4 -64°; C2-C3-C5-F6 55° | 0.064 |
| 4 | H7-O1-C2-C3 -172°; O1-C2-C3-Br4 -175°; C2-C3-C5-F6 57° | 0.088 |
| 5 | H7-O1-C2-C3 85°; O1-C2-C3-Br4 68°; C2-C3-C5-F6 -54° | 0.093 |

**C[C@H]1C[C@@H](CN)CO1**

| conformer | shape | energy above the lowest (eV) |
| --- | --- | --- |
| 1 | C3-C4-C5-N6 -179°; C4-C5-N6-H18 -172° | 0.000 |
| 2 | C3-C4-C5-N6 50°; C4-C5-N6-H18 54° | 0.010 |
| 3 | C3-C4-C5-N6 -65°; C4-C5-N6-H18 -177° | 0.024 |
| 4 | C3-C4-C5-N6 -63°; C4-C5-N6-H18 59° | 0.029 |
| 5 | C3-C4-C5-N6 178°; C4-C5-N6-H18 -59° | 0.053 |